## Conformers (computed, gas phase, atoms numbered as in the SMILES, hydrogens last, ±0.4 kJ/mol)

### C=CCOC(=O)c1cccc(Cl)c1

conformer,shape,energy above the lowest (kJ/mol)
1,C1-C2-C3-O4 117°; C2-C3-O4-C5 80°; C3-O4-C5-O6 0°; O4-C5-C7-C8 -179°,0.00
2,C1-C2-C3-O4 123°; C2-C3-O4-C5 178°; C3-O4-C5-O6 0°; O4-C5-C7-C8 180°,0.38
3,C1-C2-C3-O4 -123°; C2-C3-O4-C5 -177°; C3-O4-C5-O6 0°; O4-C5-C7-C8 1°,0.80
4,C1-C2-C3-O4 0°; C2-C3-O4-C5 179°; C3-O4-C5-O6 0°; O4-C5-C7-C8 -180°,0.85
5,C1-C2-C3-O4 0°; C2-C3-O4-C5 180°; C3-O4-C5-O6 0°; O4-C5-C7-C8 0°,1.41

### CC(=O)C[C@@H](C=O)CC1CCC1

conformer,shape,energy above the lowest (kJ/mol)
1,C1-C2-C4-C5 162°; C2-C4-C5-C6 145°; C4-C5-C6-O7 -1°; C4-C5-C8-C9 65°; C5-C8-C9-C10 173°,0.00
2,C1-C2-C4-C5 167°; C2-C4-C5-C6 171°; C4-C5-C6-O7 -1°; C4-C5-C8-C9 -55°; C5-C8-C9-C10 -175°,0.66
3,C1-C2-C4-C5 170°; C2-C4-C5-C6 143°; C4-C5-C6-O7 -3°; C4-C5-C8-C9 62°; C5-C8-C9-C10 175°,1.28
4,C1-C2-C4-C5 173°; C2-C4-C5-C6 162°; C4-C5-C6-O7 -4°; C4-C5-C8-C9 161°; C5-C8-C9-C10 -168°,2.54
5,C1-C2-C4-C5 164°; C2-C4-C5-C6 166°; C4-C5-C6-O7 130°; C4-C5-C8-C9 -51°; C5-C8-C9-C10 -174°,4.99